Reaction energies, calculated (gas phase, 298.15 K, ±0.4 kcal/mol)

reaction: ΔH (kcal/mol)
- OCCC(Cl)Cl + Cl (hydrogen chloride) -> OCCCCl + ClCl (chlorine): 27.4
- CCCO (1-propanol) + CCl (chloromethane) -> OCCCCl + C (methane): -5.4
- OCCCO + Cl (hydrogen chloride) -> OCCCCl + O (water): -5.6
- CCCl (chloroethane) + CCO (ethanol) -> OCCCCl + C (methane): -3.2
- C=CCO (allyl alcohol) + Cl (hydrogen chloride) -> OCCCCl: -16.0
- OCC(Cl)CCl + Cl (hydrogen chloride) -> OCCCCl + ClCl (chlorine): 30.6
- O=CCCCl + [H][H] (hydrogen) -> OCCCCl: -18.1
- C=CCCl + O (water) -> OCCCCl: -10.2